Bond lengths and angles (computed, gas phase, atoms numbered as in the SMILES, hydrogens last)

FC(F)(F)c1cc2nnoc2cc1/N=C/c1nccs1:

| bond | length (Å) |
| --- | --- |
| F1-C2 | 1.338 |
| C2-F3 | 1.334 |
| C2-F4 | 1.338 |
| C2-C5 | 1.505 |
| C5:C6 | 1.380 |
| C6:C7 | 1.392 |
| C7:N8 | 1.386 |
| N8:N9 | 1.239 |
| N9:O10 | 1.483 |
| O10:C11 | 1.329 |
| C11:C12 | 1.391 |
| C12:C13 | 1.390 |
| C13-N14 | 1.401 |
| N14=C15 | 1.275 |
| C15-C16 | 1.453 |
| C16:N17 | 1.309 |
| N17:C18 | 1.365 |
| C18:C19 | 1.367 |
| C19:S20 | 1.706 |
| C13:C5 | 1.423 |
| S20:C16 | 1.723 |
| C11:C7 | 1.385 |

| angle | value (degrees) |
| --- | --- |
| F1-C2-F3 | 107.0 |
| F1-C2-F4 | 106.9 |
| F1-C2-C5 | 111.1 |
| F3-C2-F4 | 107.4 |
| F3-C2-C5 | 112.1 |
| F4-C2-C5 | 112.0 |
| C2-C5-C6 | 119.4 |
| C2-C5-C13 | 119.3 |
| C6-C5-C13 | 121.3 |
| C5-C6-C7 | 116.8 |
| C6-C7-N8 | 131.3 |
| C6-C7-C11 | 122.1 |
| N8-C7-C11 | 106.7 |
| C7-N8-N9 | 110.6 |

FC(F)(F)c1cc2nnoc2cc1/N=C\c1nccs1:

| bond | length (Å) |
| --- | --- |
| F1-C2 | 1.333 |
| C2-F3 | 1.341 |
| C2-F4 | 1.336 |
| C2-C5 | 1.504 |
| C5:C6 | 1.382 |
| C6:C7 | 1.390 |
| C7:N8 | 1.386 |
| N8:N9 | 1.239 |
| N9:O10 | 1.485 |
| O10:C11 | 1.330 |
| C11:C12 | 1.389 |
| C12:C13 | 1.390 |
| C13-N14 | 1.401 |
| N14=C15 | 1.274 |
| C15-C16 | 1.465 |
| C16:N17 | 1.312 |
| N17:C18 | 1.362 |
| C18:C19 | 1.366 |
| C19:S20 | 1.704 |
| C13:C5 | 1.423 |
| S20:C16 | 1.729 |
| C11:C7 | 1.387 |

| angle | value (degrees) |
| --- | --- |
| F1-C2-F3 | 107.1 |
| F1-C2-F4 | 107.2 |
| F1-C2-C5 | 112.1 |
| F3-C2-F4 | 106.8 |
| F3-C2-C5 | 111.8 |
| F4-C2-C5 | 111.4 |
| C2-C5-C6 | 119.3 |
| C2-C5-C13 | 119.5 |
| C6-C5-C13 | 121.2 |
| C5-C6-C7 | 116.9 |
| C6-C7-N8 | 131.3 |
| C6-C7-C11 | 122.0 |
| N8-C7-C11 | 106.7 |
| C7-N8-N9 | 110.6 |

FC(F)(F)c1cc2sccc2c2c1CCCC2:

| bond | length (Å) |
| --- | --- |
| F1-C2 | 1.341 |
| C2-F3 | 1.344 |
| C2-F4 | 1.337 |
| C2-C5 | 1.504 |
| C5:C6 | 1.380 |
| C6:C7 | 1.394 |
| C7:S8 | 1.729 |
| S8:C9 | 1.723 |
| C9:C10 | 1.358 |
| C10:C11 | 1.436 |
| C11:C12 | 1.413 |
| C12:C13 | 1.390 |
| C13-C14 | 1.515 |
| C14-C15 | 1.521 |
| C15-C16 | 1.518 |
| C16-C17 | 1.520 |
| C13:C5 | 1.421 |
| C11:C7 | 1.401 |
| C17-C12 | 1.510 |

| angle | value (degrees) |
| --- | --- |
| F1-C2-F3 | 106.7 |
| F1-C2-F4 | 106.6 |
| F1-C2-C5 | 112.4 |
| F3-C2-F4 | 106.4 |
| F3-C2-C5 | 112.1 |
| F4-C2-C5 | 112.3 |
| C2-C5-C6 | 117.5 |
| C2-C5-C13 | 120.2 |
| C6-C5-C13 | 122.3 |
| C5-C6-C7 | 118.1 |
| C6-C7-S8 | 126.8 |
| C6-C7-C11 | 121.3 |
| S8-C7-C11 | 111.9 |
| C7-S8-C9 | 91.1 |

FC(F)(F)c1ccc(C[C@@]23CCCC[C@@H]2OC3)cn1:

| bond | length (Å) |
| --- | --- |
| F1-C2 | 1.332 |
| C2-F3 | 1.334 |
| C2-F4 | 1.339 |
| C2-C5 | 1.509 |
| C5:C6 | 1.387 |
| C6:C7 | 1.389 |
| C7:C8 | 1.391 |
| C8-C9 | 1.502 |
| C9-C10 | 1.527 |
| C10-C11 | 1.538 |
| C11-C12 | 1.526 |
| C12-C13 | 1.523 |
| C13-C14 | 1.523 |
| C14-C15 | 1.508 |
| C15-O16 | 1.448 |
| O16-C17 | 1.442 |
| C8:C18 | 1.397 |
| C18:N19 | 1.330 |
| N19:C5 | 1.331 |
| C15-C10 | 1.550 |
| C17-C10 | 1.537 |

| angle | value (degrees) |
| --- | --- |
| F1-C2-F3 | 107.5 |
| F1-C2-F4 | 107.4 |
| F1-C2-C5 | 111.7 |
| F3-C2-F4 | 107.3 |
| F3-C2-C5 | 111.4 |
| F4-C2-C5 | 111.3 |
| C2-C5-C6 | 121.4 |
| C2-C5-N19 | 114.5 |
| C6-C5-N19 | 124.1 |
| C5-C6-C7 | 117.8 |
| C6-C7-C8 | 119.7 |
| C7-C8-C9 | 121.8 |
| C7-C8-C18 | 117.0 |
| C9-C8-C18 | 121.1 |